**Effects of one substituent (computed, isolated molecules, 298.15 K, from a machine-learned potential, ±0.5 kcal/mol)**

Addition of water to the C≡N bond with O

substituent	molecule	product	reaction enthalpy (kcal/mol)
fluoro	N#CC(F)CCl	NC(=O)C(F)CCl	-25.5
trifluoromethoxy	N#CC(CCl)OC(F)(F)F	NC(=O)C(CCl)OC(F)(F)F	-25.3
amino	N#CC(N)CCl	NC(=O)C(N)CCl	-22.5
methylthio	CSC(C#N)CCl	CSC(CCl)C(N)=O	-21.1
4-pyridyl	N#CC(CCl)c1ccncc1	NC(=O)C(CCl)c1ccncc1	-20.6
4-chlorophenyl	N#CC(CCl)c1ccc(Cl)cc1	NC(=O)C(CCl)c1ccc(Cl)cc1	-20.3
H	N#CCCCl	NC(=O)CCCl	-18.6

Bond dissociation enthalpy

substituent	molecule	product	bond dissociation enthalpy (kcal/mol)
dimethylamino	CN(C)c1cccc(S)c1	CN(C)c1[c]c(S)ccc1 + [H]	111.5
isopropyl	CC(C)c1cccc(S)c1	CC(C)c1[c]c(S)ccc1 + [H]	112.1
4-methylphenyl	Cc1ccc(-c2cccc(S)c2)cc1	Cc1ccc(-c2[c]c(S)ccc2)cc1 + [H]	112.6
methyl	Cc1cccc(S)c1	Cc1[c]c(S)ccc1 + [H]	112.6
ethyl	CCc1cccc(S)c1	CCc1[c]c(S)ccc1 + [H]	112.7
H	Sc1ccccc1	Sc1[c]cccc1 + [H]	112.8
2-hydroxyethyl	OCCc1cccc(S)c1	OCCc1[c]c(S)ccc1 + [H]	112.8
mercapto	Sc1cccc(S)c1	Sc1[c]c(S)ccc1 + [H]	113.0
acetamido	CC(=O)Nc1cccc(S)c1	CC(=O)Nc1[c]c(S)ccc1 + [H]	113.0
aminomethyl	NCc1cccc(S)c1	NCc1[c]c(S)ccc1 + [H]	113.1
amino	Nc1cccc(S)c1	Nc1[c]c(S)ccc1 + [H]	113.5
methoxycarbonyl	COC(=O)c1cccc(S)c1	COC(=O)c1[c]c(S)ccc1 + [H]	113.9
trifluoromethyl	FC(F)(F)c1cccc(S)c1	FC(F)(F)c1[c]c(S)ccc1 + [H]	114.2
formyl	O=Cc1cccc(S)c1	O=Cc1[c]c(S)ccc1 + [H]	114.4
chloro	Sc1cccc(Cl)c1	Sc1[c]c(Cl)ccc1 + [H]	114.6
cyano	N#Cc1cccc(S)c1	N#Cc1[c]c(S)ccc1 + [H]	114.6
fluoro	Fc1cccc(S)c1	Fc1[c]c(S)ccc1 + [H]	115.4
nitro	O=[N+]([O-])c1cccc(S)c1	O=[N+]([O-])c1[c]c(S)ccc1 + [H]	115.6